# Isomers of C9H17NO, calculated (gas phase, 298.15 K, ±0.2 kcal/mol)

| isomer | enthalpy above the lowest of these (kcal/mol) |
| --- | --- |
| CC[C@H]1C[C@@H](CN)CCC1=O | 0.0 |
| CC[C@H]1C[C@H](CN)CCC1=O | 1.2 |